Reaction energies (calculated, gas phase, 298.15 K, machine-learned potential, ±0.9 kcal/mol)

reaction: type | ΔH (kcal/mol) | ΔG (kcal/mol)
CSc1ccc2ccc(C(N)=O)cc2n1 + chlorine (ClCl) = CSc1ccc2cc(Cl)c(C(N)=O)cc2n1 + hydrogen chloride (Cl): chlorination of the aromatic ring | -25.6 | -24.9
CSc1ccc2ccc(C(N)=O)cc2n1 + nitric acid (O[N+](=O)[O-]) = CSc1ccc2cc([N+](=O)[O-])c(C(N)=O)cc2n1 + water (O): nitration of the aromatic ring with nitric acid | -24.5 | -22.9
CSc1ccc2ccc(C(N)=O)nc2c1 + chlorine (ClCl) = CSc1ccc2cc(Cl)c(C(N)=O)nc2c1 + hydrogen chloride (Cl): chlorination of the aromatic ring | -20.5 | -19.8
CSc1ccc2ccc(C(N)=O)nc2c1 + chlorine (ClCl) = CSc1cc2nc(C(N)=O)ccc2cc1Cl + hydrogen chloride (Cl): chlorination of the aromatic ring | -25.9 | -25.4
CSc1ccc2ccc(C)cc2n1 + chlorine (ClCl) = Cc1ccc2ccc(SCCl)nc2c1 + hydrogen chloride (Cl): chlorination of a saturated carbon | -26.0 | -25.0
CSc1ccc2ccc(C)cc2n1 + chlorine (ClCl) = CSc1ccc2c(Cl)cc(C)cc2n1 + hydrogen chloride (Cl): chlorination of the aromatic ring | -29.4 | -28.8
CSc1ccc2ccc(C)nc2c1 + hydrogen peroxide (OO) = Cc1ccc2ccc(S(C)=O)cc2n1 + water (O): oxidation of the sulfur atom with hydrogen peroxide | -49.5 | -48.1
CSc1ccc2ccc(C)nc2c1 + nitric acid (O[N+](=O)[O-]) = CSc1ccc2c([N+](=O)[O-])cc(C)nc2c1 + water (O): nitration of the aromatic ring with nitric acid | -25.8 | -24.3
CSc1ccc2ccc(C3CC3)cc2n1 + chlorine (ClCl) = CSc1ccc2ccc(C3CC3)c(Cl)c2n1 + hydrogen chloride (Cl): chlorination of the aromatic ring | -27.2 | -26.7
CSc1ccc2ccc(C3CC3)cc2n1 + hydrogen peroxide (OO) = CS(=O)c1ccc2ccc(C3CC3)cc2n1 + water (O): oxidation of the sulfur atom with hydrogen peroxide | -47.9 | -46.3
CSc1ccc2ccc(C3CC3)nc2c1 + nitric acid (O[N+](=O)[O-]) = CSc1cc2nc(C3CC3)ccc2cc1[N+](=O)[O-] + water (O): nitration of the aromatic ring with nitric acid | -23.8 | -22.4
CSc1ccc2ccc(C3CC3)nc2c1 + nitric acid (O[N+](=O)[O-]) = CSc1ccc2c([N+](=O)[O-])cc(C3CC3)nc2c1 + water (O): nitration of the aromatic ring with nitric acid | -24.6 | -23.0